**Computed enthalpies of isomers (gas phase, 298.15 K)**

C11H15ClN4O5 (±0.013 eV)

isomer: relative enthalpy (eV)
CC(=O)OC(N)(N)[C@@H]1Cc2cn[nH]c2[C@H](Cl)[C@@]1(O)C(=O)O: 0.000
CC(=O)OC(N)(N)[C@@H]1Cc2cn[nH]c2[C@@H](Cl)[C@]1(O)C(=O)O: 0.069
CC(=O)OC(N)(N)[C@@H]1Cc2cn[nH]c2[C@H](Cl)[C@]1(O)C(=O)O: 0.108
CC(=O)OC(N)(N)[C@@H]1Cc2cn[nH]c2[C@@H](Cl)[C@@]1(O)C(=O)O: 0.122

C8H11ClO2 (±0.009 eV)

CC(=O)C[C@@H]1CC[C@@H](Cl)C1=O: 0.000
CC(=O)C[C@@H]1CC[C@H](Cl)C1=O: 0.020

C14H21N7OS (±0.04 eV)

CN(C(=O)Nc1c[nH]cn1)c1nsnc1NC1CCCCCC1: 0.000
NC[C@@]1([C@@H](O)c2nn[nH]c2S)CC[C@H]1CCCc1ncncn1: 2.259